Conformers (computed, gas phase, atoms numbered as in the SMILES, hydrogens last, machine-learned potential, ±0.004 eV):

**C#Cn1nnnc1S(=O)(=O)C[C@H](C(C)=O)C(=O)c1nc(CO)n[nH]1**

conformer: shape, ΔE (eV)
1: N6-C7-S8-O9 8°; C7-S8-C11-C12 180°; S8-C11-C12-C13 -175°; C11-C12-C13-C14 -167°; C11-C12-C16-O17 -131°, 0.000
2: N6-C7-S8-O9 119°; C7-S8-C11-C12 68°; S8-C11-C12-C13 179°; C11-C12-C13-C14 -169°; C11-C12-C16-O17 -133°; hydrogen bond O22-H···N23 2.26 Å, 0.038
3: N6-C7-S8-O9 13°; C7-S8-C11-C12 -179°; S8-C11-C12-C13 -176°; C11-C12-C13-C14 43°; C11-C12-C16-O17 -129°, 0.078
4: N6-C7-S8-O9 -1°; C7-S8-C11-C12 164°; S8-C11-C12-C13 -78°; C11-C12-C13-C14 129°; C11-C12-C16-O17 14°; hydrogen bond O22-H···N23 2.23 Å, 0.082
5: N6-C7-S8-O9 -104°; C7-S8-C11-C12 70°; S8-C11-C12-C13 -175°; C11-C12-C13-C14 50°; C11-C12-C16-O17 -134°; hydrogen bond O22-H···N23 2.19 Å, 0.096

**C#Cn1nnnc1S[C@](Cl)(CC(=O)c1cnncc1Cl)OC**

1: N6-C7-S8-C9 -18°; C7-S8-C9-Cl10 -176°; S8-C9-C11-C12 165°; C9-C11-C12-O13 -121°; C11-C12-C14-C15 -128°, 0.000
2: N6-C7-S8-C9 -57°; C7-S8-C9-Cl10 -171°; S8-C9-C11-C12 180°; C9-C11-C12-O13 -104°; C11-C12-C14-C15 48°, 0.046
3: N6-C7-S8-C9 -64°; C7-S8-C9-Cl10 -178°; S8-C9-C11-C12 44°; C9-C11-C12-O13 32°; C11-C12-C14-C15 145°, 0.070
4: N6-C7-S8-C9 -86°; C7-S8-C9-Cl10 162°; S8-C9-C11-C12 -83°; C9-C11-C12-O13 3°; C11-C12-C14-C15 -113°, 0.094

**C(#C[C@H](Oc1ccc[nH]1)c1ccccc1)[C@@H]1CCCCCCO1**

1: C2-C3-O4-C5 68°; C3-O4-C5-C6 1°; C2-C3-C10-C11 46°, 0.000
2: C2-C3-O4-C5 71°; C3-O4-C5-C6 -4°; C2-C3-C10-C11 -128°, 0.025
3: C2-C3-O4-C5 72°; C3-O4-C5-C6 -2°; C2-C3-C10-C11 26°, 0.028
4: C2-C3-O4-C5 174°; C3-O4-C5-C6 -81°; C2-C3-C10-C11 44°, 0.034
5: C2-C3-O4-C5 -58°; C3-O4-C5-C6 -19°; C2-C3-C10-C11 -20°, 0.047